# Computed conformers (isolated molecules, atoms numbered as in the SMILES, hydrogens last, ±0.004 eV)

## O=C[C@H]1CCc2c(O[C@H]3CO[C@@H]4[C@H]3O[C@H]4F)ncnc21

conformer,shape,energy above the lowest (eV)
1,O1-C2-C3-C4 5°; C6-C7-O8-C9 179°; C7-O8-C9-C10 172°,0.000
2,O1-C2-C3-C4 8°; C6-C7-O8-C9 178°; C7-O8-C9-C10 171°,0.017
3,O1-C2-C3-C4 4°; C6-C7-O8-C9 179°; C7-O8-C9-C10 76°,0.022
4,O1-C2-C3-C4 8°; C6-C7-O8-C9 178°; C7-O8-C9-C10 77°,0.040

## O=C[C@H]1CCc2c1cnnc2C#CC(F)(F)F

conformer,shape,energy above the lowest (eV)
1,O1-C2-C3-C4 3°,0.000
2,O1-C2-C3-C4 131°,0.031
3,O1-C2-C3-C4 -128°,0.037
4,O1-C2-C3-C4 -119°,0.039
5,O1-C2-C3-C4 135°,0.048

## O=C[C@H]1CCc2cc(Cl)cnc2O1

conformer,shape,energy above the lowest (eV)
1,O1-C2-C3-C4 53°,0.000
2,O1-C2-C3-C4 34°,0.004
3,O1-C2-C3-C4 -113°,0.072
4,O1-C2-C3-C4 -113°,0.129

## O=C[C@H]1CCc2ccccc2OC1

conformer,shape,energy above the lowest (eV)
1,O1-C2-C3-C4 13°,0.000
2,O1-C2-C3-C4 -122°,0.013
3,O1-C2-C3-C4 124°,0.070
4,O1-C2-C3-C4 -1°,0.098
5,O1-C2-C3-C4 110°,0.099

## O=C[C@H]1CN[C@H](F)O1

conformer,shape,energy above the lowest (eV)
1,O1-C2-C3-C4 50°,0.000
2,O1-C2-C3-C4 32°,0.060

## O=C[C@H]1CN[C@H]2CC[C@@H](NC(=O)Nc3nnc4nc[nH]c4n3)[C@H]12

conformer,shape,energy above the lowest (eV)
1,O1-C2-C3-C4 131°; C8-C9-N10-C11 -64°; C9-N10-C11-O12 14°; N10-C11-N13-C14 18°; C11-N13-C14-N15 173°; hydrogen bond N10-H···N22 1.87 Å; hydrogen bond N20-H···O1 2.00 Å,0.000
2,O1-C2-C3-C4 -110°; C8-C9-N10-C11 -70°; C9-N10-C11-O12 6°; N10-C11-N13-C14 8°; C11-N13-C14-N15 179°; hydrogen bond N10-H···N22 1.86 Å; hydrogen bond N20-H···O1 2.19 Å,0.023
3,O1-C2-C3-C4 -123°; C8-C9-N10-C11 -71°; C9-N10-C11-O12 7°; N10-C11-N13-C14 9°; C11-N13-C14-N15 176°; hydrogen bond N10-H···N22 1.87 Å; hydrogen bond N20-H···O1 2.21 Å,0.032
4,O1-C2-C3-C4 -2°; C8-C9-N10-C11 -164°; C9-N10-C11-O12 -1°; N10-C11-N13-C14 0°; C11-N13-C14-N15 -1°; hydrogen bond N10-H···N15 1.93 Å,0.120
5,O1-C2-C3-C4 120°; C8-C9-N10-C11 -79°; C9-N10-C11-O12 3°; N10-C11-N13-C14 3°; C11-N13-C14-N15 -4°; hydrogen bond N10-H···N15 1.91 Å,0.181